Computed vibrations (isolated molecules, harmonic)

C1C[C@@H]2NC[C@H]12, C5H9N:

Vibrational wavenumbers, cm⁻¹: 141, 334, 380, 637, 698, 758, 783, 802, 895, 934, 961, 974, 1010, 1026, 1064, 1082, 1130, 1159, 1191, 1203, 1243, 1255, 1278, 1303, 1317, 1351, 1383, 1469, 1492, 1519, 3023, 3058, 3070, 3077, 3084, 3118, 3129, 3138, 3557
Zero-point energy: 353.1 kJ/mol
Entropy at 298.15 K (vibrations below 60 cm^-1 counted as 60): 303.7 J/(mol K)
Rotational constants (GHz): 6.537, 4.066, 3.179

N#C/C=C\S, C3H3NS:

Vibrational wavenumbers, cm⁻¹: 129, 262, 356, 368, 536, 657, 710, 738, 948, 953, 1031, 1214, 1385, 1611, 2265, 2680, 3198, 3223
Zero-point energy: 133.2 kJ/mol
Entropy at 298.15 K (vibrations below 60 cm^-1 counted as 60): 310.7 J/(mol K)
Rotational constants (GHz): 8.905, 2.656, 2.046